Conformers, computed (isolated molecules, atoms numbered as in the SMILES, hydrogens last, from a machine-learned potential, ±0.1 kcal/mol):

FC(F)/C=C/OCOc1ccccc1

conformer: shape | relative energy (kcal/mol)
1: F1-C2-C4-C5 123°; C4-C5-O6-C7 -7°; C5-O6-C7-O8 69°; O6-C7-O8-C9 74°; C7-O8-C9-C10 -10° | 0.00
2: F1-C2-C4-C5 123°; C4-C5-O6-C7 176°; C5-O6-C7-O8 -63°; O6-C7-O8-C9 -75°; C7-O8-C9-C10 14° | 0.71
3: F1-C2-C4-C5 4°; C4-C5-O6-C7 -7°; C5-O6-C7-O8 69°; O6-C7-O8-C9 74°; C7-O8-C9-C10 170° | 1.05
4: F1-C2-C4-C5 122°; C4-C5-O6-C7 1°; C5-O6-C7-O8 177°; O6-C7-O8-C9 79°; C7-O8-C9-C10 167° | 1.65
5: F1-C2-C4-C5 124°; C4-C5-O6-C7 -7°; C5-O6-C7-O8 74°; O6-C7-O8-C9 -175°; C7-O8-C9-C10 -7° | 2.37

FC(F)/C=C\OCOc1ccccc1

1: F1-C2-C4-C5 -120°; C4-C5-O6-C7 -171°; C5-O6-C7-O8 65°; O6-C7-O8-C9 74°; C7-O8-C9-C10 169° | 0.00
2: F1-C2-C4-C5 125°; C4-C5-O6-C7 -167°; C5-O6-C7-O8 65°; O6-C7-O8-C9 73°; C7-O8-C9-C10 -9° | 0.01
3: F1-C2-C4-C5 -112°; C4-C5-O6-C7 -163°; C5-O6-C7-O8 66°; O6-C7-O8-C9 73°; C7-O8-C9-C10 172° | 0.01
4: F1-C2-C4-C5 -125°; C4-C5-O6-C7 173°; C5-O6-C7-O8 -71°; O6-C7-O8-C9 177°; C7-O8-C9-C10 5° | 2.44
5: F1-C2-C4-C5 121°; C4-C5-O6-C7 178°; C5-O6-C7-O8 -68°; O6-C7-O8-C9 177°; C7-O8-C9-C10 -175° | 2.48

O=C(O)[C@@H](NCCO)[C@@H]1CO1

1: O1-C2-O3-H12 -2°; O1-C2-C4-N5 150°; C2-C4-N5-C6 -84°; C4-N5-C6-C7 80°; N5-C6-C7-O8 57°; hydrogen bond N5-H···O11 2.19 Å | 0.00
2: O1-C2-O3-H12 -172°; O1-C2-C4-N5 3°; C2-C4-N5-C6 -86°; C4-N5-C6-C7 -82°; N5-C6-C7-O8 -54°; hydrogen bond O3-H···O11 1.92 Å; hydrogen bond O8-H···N5 2.21 Å | 0.05
3: O1-C2-O3-H12 -2°; O1-C2-C4-N5 -36°; C2-C4-N5-C6 -67°; C4-N5-C6-C7 -170°; N5-C6-C7-O8 58°; hydrogen bond O8-H···N5 2.27 Å | 0.05
4: O1-C2-O3-H12 -178°; O1-C2-C4-N5 168°; C2-C4-N5-C6 -100°; C4-N5-C6-C7 77°; N5-C6-C7-O8 -64°; hydrogen bond O3-H···N5 1.96 Å; hydrogen bond N5-H···O11 2.15 Å | 0.74
5: O1-C2-O3-H12 1°; O1-C2-C4-N5 18°; C2-C4-N5-C6 81°; C4-N5-C6-C7 -63°; N5-C6-C7-O8 -61°; hydrogen bond O8-H···O1 1.96 Å | 1.75

COCC=C=C[N+](=O)[O-]

1: C1-O2-C3-C4 -79°; O2-C3-C4-C5 -7°; C5-C6-N7-O8 -2° | 0.00
2: C1-O2-C3-C4 -177°; O2-C3-C4-C5 -129°; C5-C6-N7-O8 -179° | 0.66
3: C1-O2-C3-C4 -177°; O2-C3-C4-C5 5°; C5-C6-N7-O8 -177° | 0.84
4: C1-O2-C3-C4 80°; O2-C3-C4-C5 9°; C5-C6-N7-O8 1° | 1.38